Bond strengths of COc1nccc(-c2ccccc2)n1 (computed, gas phase, 298.15 K, ±0.6 kcal/mol):

bond	radicals formed	bond dissociation enthalpy (kcal/mol)
C-H	COc1nc[c]c(-c2ccccc2)n1 + [H]	114.3
C-C	COc1n[c]ccn1 + [c]1ccccc1	114.2
C-H	COc1nccc(-c2cc[c]cc2)n1 + [H]	112.9
C-H	COc1nccc(-c2c[c]ccc2)n1 + [H]	112.7
C-H	COc1nccc(-c2[c]cccc2)n1 + [H]	111.5
C-O	C[O] + [c]1nccc(-c2ccccc2)n1	107.3
C-H	COc1n[c]cc(-c2ccccc2)n1 + [H]	106.9
C-H	[CH2]Oc1nccc(-c2ccccc2)n1 + [H]	98.7
C-O	[CH3] + [O]c1nccc(-c2ccccc2)n1	80.2